Distorted molecules: computed positions (pm) and forces (nN, ±0.014); atoms in the order of the SMILES, hydrogens last

# CC(=O)OCC(=O)N(C)Cc1ccc(C#N)cc1

Energy above the relaxed shape: 1432 zJ

Positions:
C1 355.7 -70.9 316.6
C2 264.0 -116.0 184.7
O3 141.3 -100.4 208.2
O4 330.2 -138.4 83.3
C5 230.6 -152.8 -39.8
C6 188.1 -37.6 -63.0
O7 229.2 80.0 -31.4
N8 77.2 -24.8 -160.6
C9 12.7 -142.9 -199.0
C10 7.8 90.8 -180.6
C11 -133.9 113.3 -99.1
C12 -113.9 69.1 34.6
C13 -239.0 87.1 110.3
C14 -343.7 127.5 53.0
C15 -466.2 153.0 128.6
N16 -565.6 154.8 195.1
C17 -349.2 182.2 -66.9
C18 -237.1 153.8 -142.2
H19 393.2 21.4 278.3
H20 291.2 -82.7 391.2
H21 430.7 -148.6 295.6
H22 299.1 -213.1 -113.9
H23 162.4 -232.2 0.2
H24 -41.1 -125.2 -295.9
H25 -59.0 -184.1 -130.9
H26 92.1 -218.7 -229.4
H27 -18.2 105.3 -288.7
H28 82.9 186.0 -160.6
H29 -30.3 26.7 92.0
H30 -234.3 50.7 226.6
H31 -456.7 216.1 -121.5
H32 -229.3 193.0 -265.3

Forces:
C1 2.716 -4.135 -11.797
C2 -5.630 6.140 13.631
O3 3.264 -2.027 -3.732
O4 0.487 -2.409 -8.444
C5 11.785 -22.915 6.967
C6 -10.715 29.164 -8.948
O7 0.192 -6.891 0.686
N8 4.104 -4.080 4.178
C9 0.582 -3.183 -4.920
C10 -1.460 9.542 -1.282
C11 26.660 -11.206 8.965
C12 -6.759 1.505 3.160
C13 15.844 -8.143 9.273
C14 -13.376 5.635 1.883
C15 -4.757 -1.653 4.379
N16 4.935 0.371 -3.512
C17 -5.255 0.973 -9.322
C18 -16.942 11.835 -16.638
H19 0.180 1.386 1.128
H20 -3.148 0.008 5.355
H21 0.644 0.633 2.382
H22 -2.126 2.744 1.520
H23 0.051 1.734 -0.993
H24 0.496 -0.097 1.337
H25 -0.464 -0.441 1.046
H26 -1.835 0.853 0.982
H27 0.245 -0.730 0.947
H28 -3.261 -3.903 -0.148
H29 -0.071 0.610 -1.601
H30 -0.699 1.711 -4.943
H31 5.339 -1.218 2.937
H32 -1.025 -1.818 5.524

# O[C@@H]1C[C@@H]1/C=C/[C@@H]1CO1

Energy above the relaxed shape: 54 zJ

Positions:
O1 175.8 205.8 -106.4
C2 202.5 73.7 -143.0
C3 99.6 16.8 -225.2
C4 114.9 -37.2 -89.0
C5 7.9 -5.0 6.4
C6 -27.1 -84.1 108.1
C7 -135.2 -50.6 203.5
C8 -276.0 -45.2 162.5
O9 -201.2 74.3 185.0
H10 199.8 216.9 -14.1
H11 307.2 50.6 -158.1
H12 16.3 70.4 -255.9
H13 137.5 -54.8 -311.7
H14 164.1 -132.3 -73.7
H15 -44.1 89.1 -6.6
H16 24.2 -178.1 125.1
H17 -115.4 -74.4 307.5
H18 -299.8 -64.8 58.7
H19 -354.2 -64.4 234.9

Forces:
O1 0.259 0.229 0.601
C2 0.818 1.616 1.303
C3 3.127 -6.050 -6.579
C4 -0.599 -0.040 1.904
C5 0.215 -0.021 0.462
C6 -0.031 0.015 0.061
C7 0.010 -0.049 0.003
C8 -0.047 -0.009 0.011
O9 0.002 0.025 -0.009
H10 0.033 0.117 0.006
H11 -0.102 -0.048 -0.266
H12 -2.148 1.727 -0.071
H13 -1.401 2.503 2.891
H14 -0.141 -0.037 -0.277
H15 -0.001 0.011 -0.004
H16 -0.010 0.007 -0.002
H17 0.010 0.000 -0.015
H18 0.003 -0.006 -0.002
H19 0.004 0.003 -0.018

# O=C1OC[C@@H]1Cc1ccccc1

Energy above the relaxed shape: 39 zJ

Positions:
O1 161.0 -273.1 -33.3
C2 188.9 -159.1 -42.6
O3 259.2 -78.7 39.1
C4 233.0 42.7 -38.4
C5 152.0 -46.5 -140.9
C6 7.4 -13.4 -165.3
C7 -71.2 13.1 -35.6
C8 -100.3 141.0 4.7
C9 -166.1 167.6 119.9
C10 -212.2 61.4 200.5
C11 -184.5 -67.8 161.5
C12 -113.3 -95.2 42.7
H13 329.4 79.6 -74.8
H14 173.4 112.9 20.4
H15 206.4 -58.8 -235.9
H16 -2.1 70.5 -230.9
H17 -35.6 -101.5 -216.2
H18 -63.8 219.4 -57.1
H19 -187.1 269.8 150.4
H20 -263.8 78.1 292.6
H21 -215.9 -152.7 222.2
H22 -94.6 -195.9 10.7

Forces:
O1 0.254 -1.712 0.526
C2 -1.574 2.397 -1.545
O3 0.913 -0.123 1.589
C4 -0.294 -1.745 -1.274
C5 2.202 1.379 0.348
C6 -1.518 -1.732 1.576
C7 0.623 -2.895 -1.382
C8 1.191 0.336 -1.230
C9 -2.127 0.158 2.958
C10 0.977 0.703 -0.996
C11 0.578 -1.785 -0.750
C12 -0.738 1.796 0.660
H13 -0.693 0.423 0.216
H14 0.478 -0.140 -0.299
H15 -0.325 0.042 0.507
H16 0.054 0.885 -0.721
H17 -0.051 0.657 0.193
H18 0.159 1.222 -0.596
H19 0.150 -0.288 -0.174
H20 -0.385 0.385 0.471
H21 -0.030 0.460 -0.130
H22 0.155 -0.421 0.050

# O=C(O)[C@@H]1C[C@H]1/C=C/F

Energy above the relaxed shape: 451 zJ

Positions:
O1 -163.9 -144.2 159.6
C2 -173.5 -120.4 45.8
O3 -274.1 -132.9 -30.1
C4 -68.0 -54.2 -35.4
C5 79.4 -95.6 15.5
C6 30.3 32.9 55.4
C7 73.0 160.7 -24.8
C8 197.6 188.3 -61.4
F9 239.0 271.7 -148.0
H10 -344.7 -175.2 24.6
H11 -85.8 -49.5 -123.8
H12 144.9 -120.4 -69.2
H13 91.0 -175.1 95.2
H14 4.4 52.3 159.0
H15 3.0 254.9 -20.8
H16 282.1 97.4 -67.9

Forces:
O1 -0.648 -2.181 6.049
C2 6.316 4.358 -3.382
O3 -7.654 -2.735 -1.622
C4 6.419 -2.914 21.480
C5 -0.340 -4.356 -0.691
C6 -0.309 4.849 -4.829
C7 -2.723 2.871 3.556
C8 3.835 -10.892 -0.217
F9 0.505 5.506 -2.336
H10 0.663 0.629 -1.123
H11 -2.219 2.297 -16.581
H12 -0.075 1.524 0.763
H13 -1.073 1.704 -1.595
H14 -0.489 -0.572 -0.403
H15 1.459 -3.471 -0.667
H16 -3.665 3.383 1.596

# C[S@@](=O)[C@H]1O[C@H]1[N+](=O)[O-]

Energy above the relaxed shape: 872 zJ

Positions:
C1 -85.1 46.9 -181.4
S2 -79.0 -94.7 -70.4
O3 -49.4 -221.3 -148.6
C4 89.7 -48.9 1.1
O5 122.8 91.8 10.0
C6 103.6 13.0 130.8
N7 -33.2 51.7 204.7
O8 -18.7 17.0 318.5
O9 -108.9 88.3 156.2
H10 -189.0 24.2 -245.8
H11 -88.7 119.7 -124.6
H12 -12.7 41.7 -244.0
H13 154.2 -117.6 -33.8
H14 187.6 -12.1 191.9

Forces:
C1 -11.320 -12.950 -4.694
S2 1.553 -2.357 -0.880
O3 -0.461 2.458 1.276
C4 -5.797 4.106 1.078
O5 0.225 -2.437 1.443
C6 -1.280 1.450 -2.238
N7 51.151 -24.143 26.128
O8 -0.193 -1.341 6.463
O9 -49.420 24.713 -31.922
H10 4.213 1.484 2.972
H11 -0.888 11.785 7.899
H12 7.850 -0.184 -6.310
H13 4.141 -3.282 -2.121
H14 0.228 0.698 0.909

# CO[C@@H]1C(=O)N[C@@H]1P(C)C

Energy above the relaxed shape: 80 zJ

Positions:
C1 -71.8 -171.3 255.1
O2 -51.1 -58.2 166.0
C3 -123.1 -69.7 46.6
C4 -58.4 -166.6 -60.9
O5 -27.0 -286.7 -66.2
N6 -51.1 -60.9 -146.2
C7 -93.4 44.6 -51.5
P8 34.1 171.5 3.1
C9 190.1 68.0 6.8
C10 59.7 247.1 -161.4
H11 -42.3 -268.0 202.0
H12 -13.6 -156.6 343.7
H13 -180.0 -179.4 273.0
H14 -225.3 -93.1 69.0
H15 -15.3 -53.7 -240.8
H16 -179.0 99.6 -79.9
H17 201.4 6.5 -77.0
H18 186.0 13.4 99.4
H19 273.3 135.0 14.2
H20 139.7 317.2 -165.4
H21 89.3 168.9 -241.8
H22 -26.1 293.8 -194.5

Forces:
C1 -0.821 -1.409 -3.802
O2 0.351 -0.741 1.282
C3 2.261 -1.484 1.109
C4 -0.074 -2.875 0.974
O5 -1.045 4.551 -0.105
N6 0.296 0.478 -1.376
C7 1.914 -1.184 0.427
P8 0.961 -0.959 -0.156
C9 -1.930 2.050 2.181
C10 2.474 -4.265 -1.881
H11 -0.226 2.005 1.175
H12 0.221 0.348 0.547
H13 0.479 0.101 0.644
H14 -1.306 0.058 -0.310
H15 -0.053 -0.144 0.452
H16 -1.602 0.779 -0.942
H17 0.115 -1.617 -1.884
H18 0.108 -0.834 0.275
H19 0.767 0.816 -0.125
H20 1.012 1.044 0.638
H21 -0.878 1.582 1.970
H22 -3.022 1.698 -1.094

# CC(C)[C@@H]1O[C@@H]1CF

Energy above the relaxed shape: 1120 zJ

Positions:
C1 -90.7 6.5 -149.4
C2 -20.5 -64.5 -31.2
C3 33.2 -201.2 -99.6
C4 85.5 37.0 -15.0
O5 173.3 5.7 102.5
C6 82.6 140.7 79.8
C7 -33.6 176.5 199.8
F8 -116.1 231.5 120.7
H9 -184.2 -86.6 -173.4
H10 -176.2 65.4 -110.5
H11 -41.6 13.6 -230.4
H12 -78.6 -80.0 44.0
H13 -34.4 -280.5 -88.0
H14 116.0 -253.1 3.6
H15 114.4 -179.4 -154.9
H16 142.7 52.6 -94.4
H17 160.0 221.7 72.7
H18 -0.2 196.6 294.0
H19 -88.1 77.0 206.2

Forces:
C1 -15.223 -8.527 10.514
C2 6.228 0.816 -13.091
C3 1.988 1.555 14.038
C4 -0.884 -5.518 7.469
O5 -2.775 4.182 -1.353
C6 3.647 1.747 8.620
C7 4.469 -14.608 -7.598
F8 -6.811 9.025 -3.058
H9 4.102 3.319 -0.295
H10 2.219 2.044 -1.269
H11 5.300 2.202 -9.023
H12 -5.458 -1.340 7.486
H13 -1.457 -1.358 -2.310
H14 -3.294 2.283 -3.837
H15 2.947 -0.009 -5.127
H16 3.490 1.121 -5.855
H17 -1.812 -1.037 -0.552
H18 1.145 3.739 3.468
H19 2.181 0.362 1.769

# O=C[C@@H]1COC(=O)[C@@H]1C1CCC1

Energy above the relaxed shape: 294 zJ

Positions:
O1 239.6 112.3 -135.9
C2 211.0 7.6 -107.0
C3 90.4 -72.6 -146.4
C4 11.8 0.0 -265.2
O5 -126.7 -52.3 -245.1
C6 -143.8 -108.0 -123.5
O7 -251.2 -146.0 -87.7
C8 -14.4 -90.5 -40.8
C9 -32.7 28.9 53.9
C10 76.1 51.5 169.4
C11 -49.8 83.2 256.1
C12 -145.2 23.6 158.5
H13 273.4 -43.0 -33.9
H14 113.4 -172.1 -177.6
H15 7.6 111.8 -247.9
H16 40.8 -16.2 -356.7
H17 -8.5 -181.0 19.1
H18 -38.3 130.4 0.6
H19 147.4 120.3 149.3
H20 102.9 -53.8 205.6
H21 -52.5 58.6 361.3
H22 -61.3 206.2 251.3
H23 -168.2 -80.7 195.8
H24 -237.8 68.8 136.4

Forces:
O1 2.510 13.305 -4.840
C2 -2.424 -12.734 5.075
C3 -1.264 2.229 -3.515
C4 -4.361 1.922 11.378
O5 1.837 0.597 -1.699
C6 0.554 2.151 0.106
O7 0.145 -0.763 0.368
C8 -2.396 0.525 0.815
C9 0.866 1.991 -0.907
C10 -7.213 -7.702 1.099
C11 1.089 8.948 0.733
C12 1.134 -4.186 0.841
H13 0.723 -1.327 0.870
H14 1.283 -0.916 -0.693
H15 0.149 -2.040 -0.119
H16 2.468 -2.192 -7.746
H17 0.781 -0.018 0.139
H18 -0.124 -2.426 0.490
H19 3.840 2.883 -0.190
H20 1.066 2.413 -1.146
H21 0.099 -0.436 0.196
H22 0.239 -4.577 0.505
H23 0.425 1.234 -1.426
H24 -1.426 1.117 -0.332